Conformers, computed (isolated molecules, atoms numbered as in the SMILES, hydrogens last, from a machine-learned potential, ±0.4 kJ/mol)

O=[N+]([O-])C/C=C\c1cccc(F)c1:

{"conformer": "1", "shape": "O1-N2-C4-C5 83°; N2-C4-C5-C6 113°; C5-C6-C7-C8 -44°", "energy_above_the_lowest_kj_per_mol": 0.0}
{"conformer": "2", "shape": "O1-N2-C4-C5 85°; N2-C4-C5-C6 112°; C5-C6-C7-C8 139°", "energy_above_the_lowest_kj_per_mol": 0.8}
{"conformer": "3", "shape": "O1-N2-C4-C5 119°; N2-C4-C5-C6 -135°; C5-C6-C7-C8 -43°", "energy_above_the_lowest_kj_per_mol": 4.0}

C=C[C@@H]1CCOC[C@@H]2NCC[C@](Cl)(S(C)(=O)=O)C[C@H]12:

{"conformer": "1", "shape": "C1-C2-C3-C4 -25°; C11-C12-S14-C15 169°", "energy_above_the_lowest_kj_per_mol": 0.0}
{"conformer": "2", "shape": "C1-C2-C3-C4 -111°; C11-C12-S14-C15 63°", "energy_above_the_lowest_kj_per_mol": 0.3}
{"conformer": "3", "shape": "C1-C2-C3-C4 130°; C11-C12-S14-C15 170°", "energy_above_the_lowest_kj_per_mol": 3.4}
{"conformer": "4", "shape": "C1-C2-C3-C4 6°; C11-C12-S14-C15 69°", "energy_above_the_lowest_kj_per_mol": 5.5}
{"conformer": "5", "shape": "C1-C2-C3-C4 -110°; C11-C12-S14-C15 175°", "energy_above_the_lowest_kj_per_mol": 5.5}

CC[C@@H]1CCCC[C@@H]1OCc1ccc(C(C)(C)C)[nH]1:

{"conformer": "1", "shape": "C1-C2-C3-C4 -68°; C7-C8-O9-C10 95°; C8-O9-C10-C11 -69°; O9-C10-C11-C12 119°; C13-C14-C15-C16 2°; C2 on C3 equatorial; O9 on C8 axial", "energy_above_the_lowest_kj_per_mol": 0.0}
{"conformer": "2", "shape": "C1-C2-C3-C4 -174°; C7-C8-O9-C10 86°; C8-O9-C10-C11 73°; O9-C10-C11-C12 78°; C13-C14-C15-C16 116°; C2 on C3 equatorial; O9 on C8 axial", "energy_above_the_lowest_kj_per_mol": 3.7}
{"conformer": "3", "shape": "C1-C2-C3-C4 -175°; C7-C8-O9-C10 85°; C8-O9-C10-C11 72°; O9-C10-C11-C12 81°; C13-C14-C15-C16 173°; C2 on C3 equatorial; O9 on C8 axial", "energy_above_the_lowest_kj_per_mol": 6.9}
{"conformer": "4", "shape": "C1-C2-C3-C4 -150°; C7-C8-O9-C10 157°; C8-O9-C10-C11 -67°; O9-C10-C11-C12 136°; C13-C14-C15-C16 123°; C2 on C3 axial; O9 on C8 equatorial", "energy_above_the_lowest_kj_per_mol": 8.4}

C=CC[C@@H](C=O)/C=C/Cl:

{"conformer": "1", "shape": "C1-C2-C3-C4 112°; C2-C3-C4-C5 66°; C3-C4-C5-O6 12°; C3-C4-C7-C8 127°", "energy_above_the_lowest_kj_per_mol": 0.0}
{"conformer": "2", "shape": "C1-C2-C3-C4 -114°; C2-C3-C4-C5 -68°; C3-C4-C5-O6 -5°; C3-C4-C7-C8 127°", "energy_above_the_lowest_kj_per_mol": 0.6}
{"conformer": "3", "shape": "C1-C2-C3-C4 118°; C2-C3-C4-C5 172°; C3-C4-C5-O6 2°; C3-C4-C7-C8 126°", "energy_above_the_lowest_kj_per_mol": 0.7}
{"conformer": "4", "shape": "C1-C2-C3-C4 -119°; C2-C3-C4-C5 170°; C3-C4-C5-O6 113°; C3-C4-C7-C8 110°", "energy_above_the_lowest_kj_per_mol": 2.7}
{"conformer": "5", "shape": "C1-C2-C3-C4 -117°; C2-C3-C4-C5 62°; C3-C4-C5-O6 -136°; C3-C4-C7-C8 -8°", "energy_above_the_lowest_kj_per_mol": 3.9}

C=CC[C@@H](C=O)/C=C\Cl:

{"conformer": "1", "shape": "C1-C2-C3-C4 119°; C2-C3-C4-C5 175°; C3-C4-C5-O6 0°; C3-C4-C7-C8 148°", "energy_above_the_lowest_kj_per_mol": 0.0}
{"conformer": "2", "shape": "C1-C2-C3-C4 -5°; C2-C3-C4-C5 170°; C3-C4-C5-O6 1°; C3-C4-C7-C8 141°", "energy_above_the_lowest_kj_per_mol": 0.7}
{"conformer": "3", "shape": "C1-C2-C3-C4 -121°; C2-C3-C4-C5 175°; C3-C4-C5-O6 3°; C3-C4-C7-C8 140°", "energy_above_the_lowest_kj_per_mol": 1.2}
{"conformer": "4", "shape": "C1-C2-C3-C4 117°; C2-C3-C4-C5 -65°; C3-C4-C5-O6 127°; C3-C4-C7-C8 81°", "energy_above_the_lowest_kj_per_mol": 1.6}
{"conformer": "5", "shape": "C1-C2-C3-C4 -115°; C2-C3-C4-C5 -65°; C3-C4-C5-O6 121°; C3-C4-C7-C8 82°", "energy_above_the_lowest_kj_per_mol": 1.7}

C[C@@H]1C[C@@H](/C=C/c2ccon2)[C@@H]2[C@H]1NC[C@@H]2/C=C\c1ncco1:

{"conformer": "1", "shape": "C3-C4-C5-C6 -15°; C5-C6-C7-C8 -9°; C15-C16-C17-C18 148°; C17-C18-C19-N20 177°", "energy_above_the_lowest_kj_per_mol": 0.0}
{"conformer": "2", "shape": "C3-C4-C5-C6 -125°; C5-C6-C7-C8 -1°; C15-C16-C17-C18 156°; C17-C18-C19-N20 -177°", "energy_above_the_lowest_kj_per_mol": 0.1}
{"conformer": "3", "shape": "C3-C4-C5-C6 5°; C5-C6-C7-C8 162°; C15-C16-C17-C18 154°; C17-C18-C19-N20 7°", "energy_above_the_lowest_kj_per_mol": 0.1}
{"conformer": "4", "shape": "C3-C4-C5-C6 -122°; C5-C6-C7-C8 0°; C15-C16-C17-C18 94°; C17-C18-C19-N20 173°", "energy_above_the_lowest_kj_per_mol": 2.9}
{"conformer": "5", "shape": "C3-C4-C5-C6 -124°; C5-C6-C7-C8 -3°; C15-C16-C17-C18 158°; C17-C18-C19-N20 -176°", "energy_above_the_lowest_kj_per_mol": 5.1}